## Calculated bond dissociation enthalpies (gas phase, 298.15 K, ±1.9 kJ/mol)

### CC(C)CC=CCC#N

bond,radicals formed,bond dissociation enthalpy (kJ/mol)
C-C,C[CH]C (isopropyl radical) + [CH2]C=CCC#N,310.5
C-H,CC(C)CC=C[CH]C#N + [H] (hydrogen atom),338.3
C-H,CC(C)[CH]C=CCC#N + [H] (hydrogen atom),363.4
C-C,[CH3] (methyl radical) + C[CH]CC=CCC#N,373.5
C-C,[CH]=CCC(C)C + [CH2]C#N,395.7
C-H,C[C](C)CC=CCC#N + [H] (hydrogen atom),407.9
C-H,[CH2]C(C)CC=CCC#N + [H] (hydrogen atom),425.8
C-C,[CH2]C(C)C + [CH]=CCC#N,430.4
C-C,[CH2]C=CCC(C)C + [C]#N,444.0
C-H,CC(C)C[C]=CCC#N + [H] (hydrogen atom),457.6
C-H,CC(C)CC=[C]CC#N + [H] (hydrogen atom),462.6

### CC(C)CC=CCN

bond,radicals formed,bond dissociation enthalpy (kJ/mol)
C-N,[CH2]C=CCC(C)C + [NH2] (amino radical),296.1
C-C,C[CH]C (isopropyl radical) + [CH2]C=CCN,307.4
C-H,CC(C)CC=C[CH]N + [H] (hydrogen atom),328.3
C-H,CC(C)[CH]C=CCN + [H] (hydrogen atom),359.3
C-C,[CH3] (methyl radical) + C[CH]CC=CCN,371.8
C-C,[CH]=CCC(C)C + [CH2]N,391.8
C-H,C[C](C)CC=CCN + [H] (hydrogen atom),407.0
N-H,CC(C)CC=CC[NH] + [H] (hydrogen atom),419.6
C-C,[CH2]C(C)C + [CH]=CCN,423.7
C-H,[CH2]C(C)CC=CCN + [H] (hydrogen atom),425.8
C-H,CC(C)C[C]=CCN + [H] (hydrogen atom),452.6
C-H,CC(C)CC=[C]CN + [H] (hydrogen atom),453.3

### CC(C)CC=CF

bond,radicals formed,bond dissociation enthalpy (kJ/mol)
C-C,C[CH]C (isopropyl radical) + [CH2]C=CF,307.7
C-H,CC(C)[CH]C=CF + [H] (hydrogen atom),364.2
C-C,[CH3] (methyl radical) + C[CH]CC=CF,372.1
C-H,C[C](C)CC=CF + [H] (hydrogen atom),407.5
C-H,[CH2]C(C)CC=CF + [H] (hydrogen atom),428.0
C-C,[CH2]C(C)C + [CH]=CF,438.8
C-H,CC(C)C[C]=CF + [H] (hydrogen atom),465.9
C-H,CC(C)CC=[C]F + [H] (hydrogen atom),472.6
C-F,[CH]=CCC(C)C + [F] (fluorine atom),519.9